**Geometry, computed (isolated molecules, Å, at the energy minimum)**

**C[C@](N)(C#N)CCCO, C6H12N2O**

Rotational constants (GHz): 2.161, 1.389, 1.126

21
C[C@](N)(C#N)CCCO
C -1.58 -0.96 1.62
C -0.65 -0.14 0.73
N 0.13 0.77 1.56
C -1.50 0.59 -0.25
N -2.15 1.18 -1.01
C 0.30 -1.08 -0.03
C 1.50 -0.46 -0.73
C 1.20 0.59 -1.79
O 0.91 1.85 -1.18
H -2.29 -0.31 2.13
H -0.97 -1.47 2.36
H -2.13 -1.69 1.03
H 0.63 1.43 0.97
H -0.49 1.30 2.16
H -0.30 -1.65 -0.76
H 0.67 -1.79 0.71
H 2.17 -0.02 0.00
H 2.06 -1.27 -1.21
H 2.08 0.73 -2.43
H 0.38 0.28 -2.43
H 0.03 2.12 -1.46

**Cl[C@H]1CCSCS1, C4H7ClS2**

Rotational constants (GHz): 2.185, 1.254, 1.013

14
Cl[C@H]1CCSCS1
Cl -0.27 0.03 -2.36
C -0.92 0.65 -0.79
C -1.15 -0.52 0.15
C 0.11 -1.26 0.56
S 1.26 -0.26 1.53
C 1.55 1.03 0.32
S 0.08 1.98 -0.13
H -1.87 1.12 -1.05
H -1.83 -1.22 -0.34
H -1.65 -0.13 1.04
H -0.15 -2.11 1.20
H 0.63 -1.65 -0.32
H 1.99 0.61 -0.58
H 2.24 1.74 0.76

**C#COB(O)[C@H]1[C@H](OC)[C@@H](S(C)(=O)=O)[C@@H](O)[C@@H]1S(C)(=O)=O, C10H17BO8S2**

Rotational constants (GHz): 0.294, 0.263, 0.205

38
C#COB(O)[C@H]1[C@H](OC)[C@@H](S(C)(=O)=O)[C@@H](O)[C@@H]1S(C)(=O)=O
C 2.53 0.77 4.30
C 2.02 0.27 3.33
O 1.45 -0.27 2.30
B 0.14 0.13 1.97
O -0.56 0.97 2.76
C -0.52 -0.57 0.73
C -1.56 0.33 0.03
O -2.70 -0.44 -0.29
C -3.84 0.35 -0.55
C -0.86 0.81 -1.26
S 0.09 2.26 -0.83
C 0.96 2.75 -2.28
O -0.86 3.29 -0.53
O 1.05 1.87 0.17
C -0.08 -0.44 -1.68
O 0.88 -0.19 -2.67
C 0.50 -0.96 -0.35
S 0.79 -2.71 -0.56
C 1.87 -3.14 0.76
O -0.43 -3.43 -0.40
O 1.53 -2.83 -1.79
H 3.02 1.20 5.14
H -0.05 1.33 3.49
H -1.07 -1.45 1.08
H -1.86 1.18 0.66
H -3.69 1.00 -1.42
H -4.65 -0.34 -0.76
H -4.09 0.97 0.31
H -1.57 1.13 -2.02
H 0.25 2.94 -3.07
H 1.47 3.67 -2.00
H 1.66 1.97 -2.56
H -0.84 -1.15 -2.03
H 1.31 -1.04 -2.84
H 1.47 -0.51 -0.19
H 2.79 -2.56 0.69
H 2.08 -4.20 0.64
H 1.37 -2.96 1.71